Reaction enthalpies from bond strengths, computed (isolated molecules, 298.15 K, bond dissociation enthalpies in kcal/mol, from a machine-learned potential, ±0.5 kcal/mol)

NNc1cnoc1 + O -> Oc1cnoc1 + NN
Broken: C-N in NNc1cnoc1 87.6, O-H in O 118.6
Formed: C-O in Oc1cnoc1 112.4, N-H in NN 82.2
ΔH = 206.2 - 194.6 = 11.6 kcal/mol

O=Cc1csc(Br)n1 + Cl -> O=Cc1csc(Cl)n1 + Br
Broken: C-Br in O=Cc1csc(Br)n1 78.5, Cl-H in Cl 103.0
Formed: C-Cl in O=Cc1csc(Cl)n1 93.2, Br-H in Br 87.2
ΔH = 181.5 - 180.4 = 1.1 kcal/mol

CC(=O)OC(CO)CO + C -> CC(=O)OC(C)CO + CO
Broken: C-C in CC(=O)OC(CO)CO 87.6, C-H in C 104.7
Formed: C-C in CC(=O)OC(C)CO 91.1, C-H in CO 96.0
ΔH = 192.3 - 187.1 = 5.2 kcal/mol

CC#CCOC(C)=O + [H][H] -> CC=O + CC#CCO
Broken: C-O in CC#CCOC(C)=O 99.8, H-H in [H][H] 104.1
Formed: C-H in CC=O 89.1, O-H in CC#CCO 106.0
ΔH = 203.9 - 195.1 = 8.8 kcal/mol